Electron affinities of radicals (calculated, gas phase, 298.15 K, ±0.6 kcal/mol):

radical: anion | electron affinity (kcal/mol)
[NH]C(=O)c1nc2ccc(CO)cc2[nH]1: [NH-]C(=O)c1nc2ccc(CO)cc2[nH]1 | 80.0
NC(=O)c1nc2ccc(C[O])cc2[nH]1: NC(=O)c1nc2ccc(C[O-])cc2[nH]1 | 54.8
NC(=O)C1=Nc2ccc(CO)cc2[N]1: NC(=O)c1nc2ccc(CO)cc2[n-]1 | 85.5
[NH]C(=O)c1nc2ccc(S)cc2[nH]1: [NH-]C(=O)c1nc2ccc(S)cc2[nH]1 | 80.8
NC(=O)c1nc2ccc([S])cc2[nH]1: NC(=O)c1nc2ccc([S-])cc2[nH]1 | 59.3
NC(=O)C1=Nc2ccc(S)cc2[N]1: NC(=O)c1nc2ccc(S)cc2[n-]1 | 82.4
[NH]Cc1ccc2nc(C(F)(F)F)[nH]c2c1: [NH-]Cc1ccc2nc(C(F)(F)F)[nH]c2c1 | 31.3
NCc1ccc2c(c1)[N]C(C(F)(F)F)=N2: NCc1ccc2nc(C(F)(F)F)[n-]c2c1 | 85.5
[NH]Cc1ccc2nc(C=O)[nH]c2c1: [NH-]Cc1ccc2nc(C=O)[nH]c2c1 | 33.6
NCc1ccc2c(c1)[N]C(C=O)=N2: NCc1ccc2nc(C=O)[n-]c2c1 | 84.3
[NH]Cc1ccc2nc(CN)[nH]c2c1: [NH-]Cc1ccc2nc(CN)[nH]c2c1 | 23.9
NCC1=Nc2ccc(CN)cc2[N]1: NCc1ccc2nc(CN)[n-]c2c1 | 74.7
[NH]Cc1ccc2nc(N)[nH]c2c1: [NH-]Cc1ccc2nc(N)[nH]c2c1 | 23.3
[NH]c1nc2ccc(CN)cc2[nH]1: [NH-]c1nc2ccc(CN)cc2[nH]1 | 52.1
NCc1ccc2c(c1)[N]C(N)=N2: NCc1ccc2nc(N)[n-]c2c1 | 61.9
[NH]Cc1ccc2nc([N+](=O)[O-])[nH]c2c1: [NH-]Cc1ccc2nc([N+](=O)[O-])[nH]c2c1 | 37.8
NCc1ccc2c(c1)[N]C([N+](=O)[O-])=N2: NCc1ccc2nc([N+](=O)[O-])[n-]c2c1 | 91.7
NCC1=Nc2ccc(-c3ccccc3)cc2[N]1: NCc1nc2ccc(-c3ccccc3)cc2[n-]1 | 76.9
NCC1=Nc2ccc(C(F)(F)F)cc2[N]1: NCc1nc2ccc(C(F)(F)F)cc2[n-]1 | 84.2
NCC1=Nc2ccc(Cc3ccccc3)cc2[N]1: NCc1nc2ccc(Cc3ccccc3)cc2[n-]1 | 74.6
NCC1=Nc2ccc(Cl)cc2[N]1: NCc1nc2ccc(Cl)cc2[n-]1 | 79.0
NCc1nc2ccc([S])cc2[nH]1: NCc1nc2ccc([S-])cc2[nH]1 | 51.5
NCC1=Nc2ccc(S)cc2[N]1: NCc1nc2ccc(S)cc2[n-]1 | 74.5